**Enthalpies of isomers, computed (isolated molecules, 298.15 K)**

**C11H19NOS (±1 kJ/mol)**

isomer: ΔH relative to the lowest isomer listed (kJ/mol)
C[C@H]1CC[C@@H](S)[C@]2(/C=N\O)CCC[C@H]12: 12.4
C[C@H]1CC[C@@H](S)[C@]2(/C=N/O)CCC[C@H]12: 7.4
C[C@H]1CC[C@H](S)[C@]2(/C=N/O)CCC[C@H]12: 0.0
C[C@H]1CC[C@@H](S)[C@]2(/C=N/O)CCC[C@@H]12: 19.9

**C10H10N8O4S (±1.4 kJ/mol)**

CC(=O)n1nc(C(N)=O)nc1/N=N\c1ccncc1S(N)(=O)=O: 21.9
CC(=O)n1nc(C(N)=O)nc1/N=N/c1ccncc1S(N)(=O)=O: 0.0

**C13H27N3S (±1.1 kJ/mol)**

CN[C@]12CCN[C@](C)(N(C)C)C[C@H]1CSCC2: 4.5
CN[C@]12CCN[C@@](C)(N(C)C)C[C@@H]1CSCC2: 16.0
CN[C@]12CCN[C@](C)(N(C)C)C[C@@H]1CSCC2: 2.3
CN[C@]12CCN[C@@](C)(N(C)C)C[C@H]1CSCC2: 0.0

**C11H13ClN2O3S (±1.2 kJ/mol)**

Nc1ccoc1C(=O)O[C@H]1C[C@@H]2[C@H]1SC[C@]2(N)Cl: 0.0
Nc1ccoc1C(=O)O[C@H]1C[C@H]2[C@H]1SC[C@@]2(N)Cl: 87.1
Nc1ccoc1C(=O)O[C@H]1C[C@@H]2[C@H]1SC[C@@]2(N)Cl: 0.8

**C9H15F3OS (±1 kJ/mol)**

C[C@H]1CCC[C@@](C)(OC(F)(F)F)SC1: 1.7
C[C@H]1CCC[C@](C)(OC(F)(F)F)SC1: 0.0

**C11H8F3NO2 (±3 kJ/mol)**

CC(=O)Nc1cc2ccc(C(F)(F)F)cc2o1: 59.0
O=C1NC(=O)[C@H](c2ccccc2)[C@H]1C(F)(F)F: 0.0

**C6H10O3 (±1.7 kJ/mol)**

COCCC(=O)CC=O: 85.0
COC/C=C/C(=O)CO: 121.2
COC/C(O)=C/C(C)=O: 51.1
CC(=O)CC(=O)CCO: 10.1
O=C(COO)CC1CC1: 354.1
O=C(/C=C/CCO)CO: 78.7
CC(=O)/C=C(/O)CCO: 33.4
CC/C(O)=C/C(=O)CO: 0.0

**C15H22N2O4S (±1.3 kJ/mol)**

COC(=O)[C@H]1[C@@H](C)CCSCN1[C@@](N)(O)c1ccc(O)cc1: 13.6
COC(=O)[C@H]1[C@H](C)CCSCN1[C@](N)(O)c1ccc(O)cc1: 0.0
COC(=O)[C@H]1[C@H](C)CCSCN1[C@@](N)(O)c1ccc(O)cc1: 6.8
COC(=O)[C@H]1[C@@H](C)CCSCN1[C@](N)(O)c1ccc(O)cc1: 8.5